Conformers, calculated (isolated molecules, atoms numbered as in the SMILES, hydrogens last, from a machine-learned potential, ±0.004 eV)

**C=C[C@@H](O/C=C/COC)[C@H]1CO1**

conformer	shape	energy above the lowest (eV)
1	C1-C2-C3-O4 -8°; C2-C3-O4-C5 -83°; C3-O4-C5-C6 9°; C5-C6-C7-O8 117°; C6-C7-O8-C9 178°	0.000
2	C1-C2-C3-O4 127°; C2-C3-O4-C5 -162°; C3-O4-C5-C6 -1°; C5-C6-C7-O8 122°; C6-C7-O8-C9 -65°	0.010
3	C1-C2-C3-O4 124°; C2-C3-O4-C5 -157°; C3-O4-C5-C6 -5°; C5-C6-C7-O8 115°; C6-C7-O8-C9 177°	0.018
4	C1-C2-C3-O4 152°; C2-C3-O4-C5 -75°; C3-O4-C5-C6 2°; C5-C6-C7-O8 113°; C6-C7-O8-C9 176°	0.019
5	C1-C2-C3-O4 -2°; C2-C3-O4-C5 -77°; C3-O4-C5-C6 172°; C5-C6-C7-O8 116°; C6-C7-O8-C9 178°	0.027

**C=C[C@@H](O/C=C\COC)OC(F)(F)F**

conformer	shape	energy above the lowest (eV)
1	C1-C2-C3-O4 16°; C2-C3-O4-C5 64°; C3-O4-C5-C6 -163°; C5-C6-C7-O8 125°; C6-C7-O8-C9 177°	0.000
2	C1-C2-C3-O4 126°; C2-C3-O4-C5 -171°; C3-O4-C5-C6 -167°; C5-C6-C7-O8 138°; C6-C7-O8-C9 179°	0.013
3	C1-C2-C3-O4 10°; C2-C3-O4-C5 -168°; C3-O4-C5-C6 -158°; C5-C6-C7-O8 134°; C6-C7-O8-C9 179°	0.020
4	C1-C2-C3-O4 113°; C2-C3-O4-C5 59°; C3-O4-C5-C6 -156°; C5-C6-C7-O8 138°; C6-C7-O8-C9 -180°	0.036
5	C1-C2-C3-O4 119°; C2-C3-O4-C5 -77°; C3-O4-C5-C6 -157°; C5-C6-C7-O8 138°; C6-C7-O8-C9 179°	0.074

**C=C[C@@H](O/C=C/COC)Oc1ccccc1**

conformer	shape	energy above the lowest (eV)
1	C1-C2-C3-O4 16°; C2-C3-O4-C5 69°; C3-O4-C5-C6 178°; C5-C6-C7-O8 116°; C6-C7-O8-C9 176°	0.000
2	C1-C2-C3-O4 13°; C2-C3-O4-C5 -168°; C3-O4-C5-C6 -1°; C5-C6-C7-O8 122°; C6-C7-O8-C9 -66°	0.039
3	C1-C2-C3-O4 18°; C2-C3-O4-C5 69°; C3-O4-C5-C6 2°; C5-C6-C7-O8 116°; C6-C7-O8-C9 176°	0.060
4	C1-C2-C3-O4 116°; C2-C3-O4-C5 -83°; C3-O4-C5-C6 -169°; C5-C6-C7-O8 -2°; C6-C7-O8-C9 180°	0.064
5	C1-C2-C3-O4 128°; C2-C3-O4-C5 -166°; C3-O4-C5-C6 -10°; C5-C6-C7-O8 -1°; C6-C7-O8-C9 180°	0.073